**Computed conformers (gas phase, atoms numbered as in the SMILES, hydrogens last, ±0.1 kcal/mol)**

**Cc1conc1/N=C(\[C@@H]1Oc2nnncc2[C@H]1O)S(N)(=O)=O**

conformer,shape,relative energy (kcal/mol)
1,N5-C6-N7-C8 -41°; N7-C8-C9-O10 -147°; C16-C17-O18-H30 174°; N7-C8-S19-N20 111°; C8-S19-N20-H31 59°; hydrogen bond O18-H···N5 2.05 Å,0.00
2,N5-C6-N7-C8 -41°; N7-C8-C9-O10 -149°; C16-C17-O18-H30 176°; N7-C8-S19-N20 110°; C8-S19-N20-H31 90°; hydrogen bond O18-H···N5 2.05 Å,0.30
3,N5-C6-N7-C8 65°; N7-C8-C9-O10 34°; C16-C17-O18-H30 -177°; N7-C8-S19-N20 11°; C8-S19-N20-H31 63°; hydrogen bond O18-H···O22 2.27 Å,1.11
4,N5-C6-N7-C8 -44°; N7-C8-C9-O10 -151°; C16-C17-O18-H30 175°; N7-C8-S19-N20 -147°; C8-S19-N20-H31 126°; hydrogen bond O18-H···N5 1.98 Å,3.14

**CN(CC#N)CS(=O)(=O)c1cc(F)cnn1**

conformer,shape,relative energy (kcal/mol)
1,C1-N2-C3-C4 -64°; C1-N2-C6-S7 -140°; N2-C6-S7-O8 174°; C6-S7-C10-C11 -139°,0.00
2,C1-N2-C3-C4 65°; C1-N2-C6-S7 94°; N2-C6-S7-O8 -54°; C6-S7-C10-C11 -144°,0.30
3,C1-N2-C3-C4 57°; C1-N2-C6-S7 -62°; N2-C6-S7-O8 43°; C6-S7-C10-C11 147°,0.33
4,C1-N2-C3-C4 52°; C1-N2-C6-S7 -87°; N2-C6-S7-O8 174°; C6-S7-C10-C11 -128°,1.48